## Calculated conformers (isolated molecules, atoms numbered as in the SMILES, hydrogens last, from a machine-learned potential, ±0.4 kJ/mol)

### CS[C@@]1(/C=N\O)COC[C@@H](F)C1

conformer: shape | energy above the lowest (kJ/mol)
1: C1-S2-C3-C4 -58°; S2-C3-C4-N5 97°; C4-N5-O6-H17 176°; S2 on C3 equatorial; C4 on C3 axial; F11 on C10 equatorial | 0.0
2: C1-S2-C3-C4 173°; S2-C3-C4-N5 -74°; C4-N5-O6-H17 178°; S2 on C3 equatorial; C4 on C3 axial; F11 on C10 equatorial | 7.6
3: C1-S2-C3-C4 -60°; S2-C3-C4-N5 102°; C4-N5-O6-H17 179°; S2 on C3 axial; C4 on C3 equatorial; F11 on C10 axial | 9.3
4: C1-S2-C3-C4 73°; S2-C3-C4-N5 176°; C4-N5-O6-H17 -180°; S2 on C3 axial; C4 on C3 equatorial; F11 on C10 axial | 14.6
5: C1-S2-C3-C4 -156°; S2-C3-C4-N5 180°; C4-N5-O6-H17 -180°; S2 on C3 axial; C4 on C3 equatorial; F11 on C10 axial | 17.0

### CS[C@@]1(C=O)SCN[C@@]2(C=O)CCSCCC[C@@H]12

1: C1-S2-C3-C4 66°; S2-C3-C4-O5 -99°; N8-C9-C10-O11 16°; S2 on C3 equatorial; C4 on C3 axial; C10 on C9 axial; C12 on C9 equatorial; C17 on C18 axial | 0.0
2: C1-S2-C3-C4 -66°; S2-C3-C4-O5 105°; N8-C9-C10-O11 20°; S2 on C3 equatorial; C4 on C3 axial; C10 on C9 axial; C12 on C9 equatorial; C17 on C18 axial | 7.9
3: C1-S2-C3-C4 -63°; S2-C3-C4-O5 109°; N8-C9-C10-O11 -157°; S2 on C3 equatorial; C4 on C3 axial; C10 on C9 axial; C12 on C9 equatorial; C17 on C18 axial | 11.4
4: C1-S2-C3-C4 69°; S2-C3-C4-O5 -102°; N8-C9-C10-O11 11°; S2 on C3 equatorial; C4 on C3 axial; C10 on C9 axial; C12 on C9 equatorial; C17 on C18 axial | 17.4
5: C1-S2-C3-C4 -58°; S2-C3-C4-O5 111°; N8-C9-C10-O11 -160°; S2 on C3 equatorial; C4 on C3 axial; C10 on C9 axial; C12 on C9 equatorial; C17 on C18 axial | 18.2

### CS[C@@]1(C=O)SCN[C@]2(C=O)CCSCCC[C@@H]12

1: C1-S2-C3-C4 -79°; S2-C3-C4-O5 -138°; N8-C9-C10-O11 -12°; hydrogen bond N8-H···O11 2.18 Å | 0.0
2: C1-S2-C3-C4 -61°; S2-C3-C4-O5 90°; N8-C9-C10-O11 -49° | 7.7
3: C1-S2-C3-C4 -59°; S2-C3-C4-O5 -3°; N8-C9-C10-O11 178°; S2 on C3 axial; C4 on C3 equatorial; C10 on C9 axial; C12 on C9 equatorial; C17 on C18 equatorial | 12.8